Relaxed molecules: computed positions (Å); atoms in no particular order

atom x y z
H1 2.061 0.803 -0.075
C2 1.123 0.298 0.149
O3 -0.162 2.277 -0.435
S4 0.641 -0.548 -1.370
C5 -0.371 -1.900 -0.734
H6 0.559 1.946 1.405
H7 0.208 -2.501 -0.037
C8 -1.118 0.747 1.116
C9 0.122 1.367 0.591
H10 -0.377 1.750 -1.218
H11 1.299 -0.430 0.940
H12 -1.279 -1.543 -0.258
N13 -2.077 0.245 1.522
H14 -0.630 -2.509 -1.597

SMILES: CSC[C@@H](O)C#N


atom x y z
C1 2.221 -1.038 0.428
C2 1.843 -0.607 -0.977
O3 -0.268 -2.245 0.223
C4 -0.461 0.449 -1.430
H5 1.429 -1.474 -1.489
C6 -1.079 -0.612 1.818
O7 3.311 -1.330 0.791
C8 -1.147 1.685 -1.275
C9 -0.054 -1.383 1.021
C10 -0.349 2.658 -0.745
N11 -3.533 -1.155 1.107
H12 -0.600 3.683 -0.531
H13 2.778 -0.343 -1.465
H14 -0.891 0.452 1.665
O15 1.192 -0.963 1.375
H16 -0.914 -0.453 -1.812
C17 -2.444 -0.933 1.420
H18 -0.933 -0.820 2.878
S19 1.235 2.081 -0.440
C20 0.844 0.507 -1.018
H21 -2.180 1.840 -1.543

SMILES: N#CCC(=O)OC(=O)Cc1cccs1